Calculated geometry (gas phase, Å, at the energy minimum):

NCCCOC=O, C4H9NO2

Rotational constants (GHz): 6.655, 1.334, 1.281

16
NCCCOC=O
H -1.5848 1.3277 1.1474
H 2.0485 -0.4570 -0.2555
H -1.6632 -0.0073 0.0062
H -2.0731 1.9049 -1.2371
C 0.7325 -2.5239 0.2088
C 0.9982 -0.2908 -0.4815
H 0.1908 -3.4484 -0.0113
H 0.9131 1.4269 0.7606
N -1.1286 1.7805 -0.9009
O 1.5430 -2.4046 1.0870
H 0.8863 0.1954 -1.4450
C 0.3253 0.5175 0.6074
H 0.3554 -0.0402 1.5435
H -0.7892 2.6988 -0.6457
C -1.1072 0.8946 0.2628
O 0.3528 -1.5741 -0.6465

O=C(c1ccsc1)[C@]1(F)N[C@@H](/N=N/c2ccc[nH]2)CCCO1, C14H15FN4O2S

Rotational constants (GHz): 0.500, 0.128, 0.110

37
O=C(c1ccsc1)[C@]1(F)N[C@@H](/N=N/c2ccc[nH]2)CCCO1
H 2.8678 1.1010 0.0463
C 2.8049 -4.7480 -1.5312
H 0.0905 0.0955 -1.3215
N 0.3563 0.7484 -0.5906
H 2.2132 -5.4104 -3.5312
H 1.4327 1.8878 2.6274
C -2.0052 0.6660 0.2366
N 1.2260 -1.5860 -1.1572
C -0.7544 1.4996 -0.1485
H 0.8712 -3.0393 -3.5829
H 1.1020 3.1537 -0.1246
H 3.4287 -5.5190 -1.1164
C 2.2695 0.8587 0.9269
C -4.4014 0.6477 1.0564
H -4.4428 -0.4285 1.1069
C 2.1737 -4.6671 -2.7552
H 2.7245 2.7596 1.8184
H 0.6420 3.9015 1.4162
O -0.4679 2.2922 0.9302
H 2.8793 0.2443 1.5901
C -3.2364 1.3614 0.6407
C 1.4755 -3.4382 -2.7879
H 2.8217 -3.3774 0.1000
C 1.7082 -2.8138 -1.5795
C 1.0805 0.0345 0.4463
F -1.1465 2.2869 -1.2304
N 1.5993 -1.2577 -0.0092
C -5.4300 1.4800 1.3745
C -3.4266 2.7218 0.6568
S -4.9965 3.1280 1.1680
C 1.8466 2.1335 1.6469
H 0.4357 -0.2148 1.2977
C 0.8105 2.9558 0.9059
H -6.4168 1.2199 1.7172
H -2.7184 3.4861 0.3903
O -1.9343 -0.5443 0.1922
N 2.5167 -3.6193 -0.8254